**Bond lengths and angles (computed, gas phase, atoms numbered as in the SMILES, hydrogens last)**

O=C(N[C@@H](O)c1nc2c(o1)NCC2)[C@@H]1[C@H]2CCCCN[C@@H]21:

{"bond": "O1=C2", "length_angstrom": 1.218}
{"bond": "C2-N3", "length_angstrom": 1.363}
{"bond": "N3-C4", "length_angstrom": 1.437}
{"bond": "C4-O5", "length_angstrom": 1.404}
{"bond": "C4-C6", "length_angstrom": 1.498}
{"bond": "C6:N7", "length_angstrom": 1.294}
{"bond": "N7:C8", "length_angstrom": 1.393}
{"bond": "C8:C9", "length_angstrom": 1.338}
{"bond": "C9:O10", "length_angstrom": 1.351}
{"bond": "C9-N11", "length_angstrom": 1.386}
{"bond": "N11-C12", "length_angstrom": 1.502}
{"bond": "C12-C13", "length_angstrom": 1.560}
{"bond": "C2-C14", "length_angstrom": 1.495}
{"bond": "C14-C15", "length_angstrom": 1.517}
{"bond": "C15-C16", "length_angstrom": 1.499}
{"bond": "C16-C17", "length_angstrom": 1.540}
{"bond": "C17-C18", "length_angstrom": 1.545}
{"bond": "C18-C19", "length_angstrom": 1.546}
{"bond": "C19-N20", "length_angstrom": 1.484}
{"bond": "N20-C21", "length_angstrom": 1.436}
{"bond": "O10:C6", "length_angstrom": 1.374}
{"bond": "C21-C14", "length_angstrom": 1.518}
{"bond": "C13-C8", "length_angstrom": 1.494}
{"bond": "C21-C15", "length_angstrom": 1.480}

{"angle": "O1-C2-N3", "value_degrees": 123.8}
{"angle": "O1-C2-C14", "value_degrees": 121.3}
{"angle": "N3-C2-C14", "value_degrees": 114.9}
{"angle": "C2-N3-C4", "value_degrees": 121.7}
{"angle": "N3-C4-O5", "value_degrees": 111.4}
{"angle": "N3-C4-C6", "value_degrees": 110.9}
{"angle": "O5-C4-C6", "value_degrees": 108.4}
{"angle": "C4-C6-N7", "value_degrees": 126.1}
{"angle": "C4-C6-O10", "value_degrees": 118.4}
{"angle": "N7-C6-O10", "value_degrees": 115.4}
{"angle": "C6-N7-C8", "value_degrees": 103.5}
{"angle": "N7-C8-C9", "value_degrees": 108.4}
{"angle": "N7-C8-C13", "value_degrees": 140.7}
{"angle": "C9-C8-C13", "value_degrees": 109.1}

O=C(N[C@@H](O)c1nc2c(o1)NCC2)[C@H]1[C@@H]2CCCCN[C@@H]21:

{"bond": "O1=C2", "length_angstrom": 1.230}
{"bond": "C2-N3", "length_angstrom": 1.356}
{"bond": "N3-C4", "length_angstrom": 1.439}
{"bond": "C4-O5", "length_angstrom": 1.407}
{"bond": "C4-C6", "length_angstrom": 1.489}
{"bond": "C6:N7", "length_angstrom": 1.295}
{"bond": "N7:C8", "length_angstrom": 1.390}
{"bond": "C8:C9", "length_angstrom": 1.338}
{"bond": "C9:O10", "length_angstrom": 1.349}
{"bond": "C9-N11", "length_angstrom": 1.386}
{"bond": "N11-C12", "length_angstrom": 1.502}
{"bond": "C12-C13", "length_angstrom": 1.560}
{"bond": "C2-C14", "length_angstrom": 1.476}
{"bond": "C14-C15", "length_angstrom": 1.514}
{"bond": "C15-C16", "length_angstrom": 1.515}
{"bond": "C16-C17", "length_angstrom": 1.526}
{"bond": "C17-C18", "length_angstrom": 1.527}
{"bond": "C18-C19", "length_angstrom": 1.529}
{"bond": "C19-N20", "length_angstrom": 1.462}
{"bond": "N20-C21", "length_angstrom": 1.434}
{"bond": "O10:C6", "length_angstrom": 1.375}
{"bond": "C21-C14", "length_angstrom": 1.522}
{"bond": "C13-C8", "length_angstrom": 1.494}
{"bond": "C21-C15", "length_angstrom": 1.489}

{"angle": "O1-C2-N3", "value_degrees": 120.9}
{"angle": "O1-C2-C14", "value_degrees": 122.8}
{"angle": "N3-C2-C14", "value_degrees": 116.3}
{"angle": "C2-N3-C4", "value_degrees": 118.5}
{"angle": "N3-C4-O5", "value_degrees": 113.0}
{"angle": "N3-C4-C6", "value_degrees": 107.4}
{"angle": "O5-C4-C6", "value_degrees": 108.5}
{"angle": "C4-C6-N7", "value_degrees": 127.4}
{"angle": "C4-C6-O10", "value_degrees": 117.2}
{"angle": "N7-C6-O10", "value_degrees": 115.4}
{"angle": "C6-N7-C8", "value_degrees": 103.4}
{"angle": "N7-C8-C9", "value_degrees": 108.5}
{"angle": "N7-C8-C13", "value_degrees": 141.0}
{"angle": "C9-C8-C13", "value_degrees": 109.1}

FC(F)(F)Oc1ccc(-c2cccs2)[nH]1:

{"bond": "F1-C2", "length_angstrom": 1.318}
{"bond": "C2-F3", "length_angstrom": 1.327}
{"bond": "C2-F4", "length_angstrom": 1.332}
{"bond": "C2-O5", "length_angstrom": 1.356}
{"bond": "O5-C6", "length_angstrom": 1.376}
{"bond": "C6:C7", "length_angstrom": 1.366}
{"bond": "C7:C8", "length_angstrom": 1.422}
{"bond": "C8:C9", "length_angstrom": 1.378}
{"bond": "C9-C10", "length_angstrom": 1.449}
{"bond": "C10:C11", "length_angstrom": 1.373}
{"bond": "C11:C12", "length_angstrom": 1.420}
{"bond": "C12:C13", "length_angstrom": 1.365}
{"bond": "C13:S14", "length_angstrom": 1.712}
{"bond": "C9:N15", "length_angstrom": 1.375}
{"bond": "N15:C6", "length_angstrom": 1.363}
{"bond": "S14:C10", "length_angstrom": 1.721}

{"angle": "F1-C2-F3", "value_degrees": 108.8}
{"angle": "F1-C2-F4", "value_degrees": 108.7}
{"angle": "F1-C2-O5", "value_degrees": 107.4}
{"angle": "F3-C2-F4", "value_degrees": 107.5}
{"angle": "F3-C2-O5", "value_degrees": 112.4}
{"angle": "F4-C2-O5", "value_degrees": 112.0}
{"angle": "C2-O5-C6", "value_degrees": 115.4}
{"angle": "O5-C6-C7", "value_degrees": 131.0}
{"angle": "O5-C6-N15", "value_degrees": 119.1}
{"angle": "C7-C6-N15", "value_degrees": 109.8}
{"angle": "C6-C7-C8", "value_degrees": 105.9}
{"angle": "C7-C8-C9", "value_degrees": 108.1}
{"angle": "C8-C9-C10", "value_degrees": 131.3}
{"angle": "C8-C9-N15", "value_degrees": 107.4}